Computed tautomeric equilibria (isolated molecules, 298.15 K, ±0.6 kcal/mol)

tautomer A: tautomer B; ΔH (A to B) (kcal/mol); ΔG (A to B) (kcal/mol)
- C=C(O)c1cc(Cl)nc(C(=O)O)n1: CC(=O)c1cc(Cl)nc(C(=O)O)n1; -6.9; -7.7
- O=[N+]([O-])C=C(NO)c1ccccc1: O=[N+]([O-])CC(=NO)c1ccccc1; -9.0; -9.1
- O=NC(C[N+](=O)[O-])c1ccccc1: O=[N+]([O-])CC(=NO)c1ccccc1; -16.8; -16.3
- [O-][N+](O)=CC(=NO)c1ccccc1: O=[N+]([O-])CC(=NO)c1ccccc1; -10.1; -10.1
- O=NC(C=[N+]([O-])O)c1ccccc1: O=[N+]([O-])CC(=NO)c1ccccc1; -30.0; -29.2
- N=C(O)C(NS(=O)(=O)C1OCCc2conc21)=C(O)n1cnnc1: NC(=O)C(NS(=O)(=O)C1OCCc2conc21)C(=O)n1cnnc1; -26.5; -26.8
- NC(O)=C(NS(=O)(=O)C1OCCc2conc21)C(=O)n1cnnc1: NC(=O)C(NS(=O)(=O)C1OCCc2conc21)C(=O)n1cnnc1; -3.4; -4.0
- N=C(O)C(NS(=O)(=O)C1OCCc2conc21)C(=O)n1cnnc1: NC(=O)C(NS(=O)(=O)C1OCCc2conc21)C(=O)n1cnnc1; -16.3; -16.3
- NC(=O)C(NS(=O)(=O)C1OCCc2conc21)=C(O)n1cnnc1: NC(=O)C(NS(=O)(=O)C1OCCc2conc21)C(=O)n1cnnc1; -8.2; -8.8